Computed bond dissociation enthalpy by substituent (isolated molecules, 298.15 K, from a machine-learned potential, ±0.5 kcal/mol)

substituent	molecule	product	bond dissociation enthalpy (kcal/mol)
4-(trifluoromethyl)phenyl	CSC(Nc1ccc(C(F)(F)F)cc1)C(=O)O	CSC([C]=O)Nc1ccc(C(F)(F)F)cc1 + [OH]	108.9
aminomethyl	CSC(NCN)C(=O)O	CSC([C]=O)NCN + [OH]	109.3
cyanomethyl	CSC(NCC#N)C(=O)O	CSC([C]=O)NCC#N + [OH]	109.4
dimethylamino	CSC(NN(C)C)C(=O)O	CSC([C]=O)NN(C)C + [OH]	109.4
H	CSC(N)C(=O)O	CSC(N)[C]=O + [OH]	109.5
2-thienyl	CSC(Nc1cccs1)C(=O)O	CSC([C]=O)Nc1cccs1 + [OH]	110.5

substituent	molecule	product	bond dissociation enthalpy (kcal/mol)
carbamoyl	N#Cc1cccc(C(N)=O)c1	N#Cc1[c]c(C(N)=O)ccc1 + [H]	112.6
tert-butyl	CC(C)(C)c1cccc(C#N)c1	CC(C)(C)c1[c]c(C#N)ccc1 + [H]	113.1
acetyl	CC(=O)c1cccc(C#N)c1	CC(=O)c1[c]c(C#N)ccc1 + [H]	113.6
isopropyl	CC(C)c1cccc(C#N)c1	CC(C)c1[c]c(C#N)ccc1 + [H]	113.8
cyclopropyl	N#Cc1cccc(C2CC2)c1	N#Cc1[c]c(C2CC2)ccc1 + [H]	113.9
methylthio	CSc1cccc(C#N)c1	CSc1[c]c(C#N)ccc1 + [H]	114.0
aminomethyl	N#Cc1cccc(CN)c1	N#Cc1[c]c(CN)ccc1 + [H]	114.3
hydroxymethyl	N#Cc1cccc(CO)c1	N#Cc1[c]c(CO)ccc1 + [H]	114.3
methyl	Cc1cccc(C#N)c1	Cc1[c]c(C#N)ccc1 + [H]	114.3
phenyl	N#Cc1cccc(-c2ccccc2)c1	N#Cc1[c]c(-c2ccccc2)ccc1 + [H]	114.4
H	N#Cc1ccccc1	N#Cc1[c]cccc1 + [H]	114.5
mercapto	N#Cc1cccc(S)c1	N#Cc1[c]c(S)ccc1 + [H]	114.6
acetamido	CC(=O)Nc1cccc(C#N)c1	CC(=O)Nc1[c]c(C#N)ccc1 + [H]	114.8
acetoxy	CC(=O)Oc1cccc(C#N)c1	CC(=O)Oc1[c]c(C#N)ccc1 + [H]	115.1
amino	N#Cc1cccc(N)c1	N#Cc1[c]c(N)ccc1 + [H]	115.1
hydroxy	N#Cc1cccc(O)c1	N#Cc1[c]c(O)ccc1 + [H]	115.2
carboxy	N#Cc1cccc(C(=O)O)c1	N#Cc1[c]c(C(=O)O)ccc1 + [H]	115.8
ethynyl	C#Cc1cccc(C#N)c1	C#Cc1[c]c(C#N)ccc1 + [H]	115.9
bromo	N#Cc1cccc(Br)c1	N#Cc1[c]c(Br)ccc1 + [H]	115.9
methylsulfonyl	CS(=O)(=O)c1cccc(C#N)c1	CS(=O)(=O)c1[c]c(C#N)ccc1 + [H]	116.1

substituent	molecule	product	bond dissociation enthalpy (kcal/mol)
tert-butyl	CC(C[N+](=O)[O-])CC(C)(C)C	[CH3] + CC(C)(C)C[CH]C[N+](=O)[O-]	86.5
methylthio	CSCC(C)C[N+](=O)[O-]	CSC[CH]C[N+](=O)[O-] + [CH3]	88.0
isopropyl	CC(C)CC(C)C[N+](=O)[O-]	CC(C)C[CH]C[N+](=O)[O-] + [CH3]	88.3
ethyl	CCCC(C)C[N+](=O)[O-]	CCC[CH]C[N+](=O)[O-] + [CH3]	88.7
cyclopropyl	CC(CC1CC1)C[N+](=O)[O-]	[CH3] + O=[N+]([O-])C[CH]CC1CC1	88.8
H	CC(C)C[N+](=O)[O-]	[CH3] + C[CH]C[N+](=O)[O-]	88.9
benzyl	CC(CCc1ccccc1)C[N+](=O)[O-]	[CH3] + O=[N+]([O-])C[CH]CCc1ccccc1	89.0
trifluoromethyl	CC(C[N+](=O)[O-])CC(F)(F)F	[CH3] + O=[N+]([O-])C[CH]CC(F)(F)F	89.0
amino	CC(CN)C[N+](=O)[O-]	[CH3] + NC[CH]C[N+](=O)[O-]	89.1
phenyl	CC(Cc1ccccc1)C[N+](=O)[O-]	[CH3] + O=[N+]([O-])C[CH]Cc1ccccc1	89.2
vinyl	C=CCC(C)C[N+](=O)[O-]	C=CC[CH]C[N+](=O)[O-] + [CH3]	89.4
nitro	CC(C[N+](=O)[O-])C[N+](=O)[O-]	[CH3] + O=[N+]([O-])C[CH]C[N+](=O)[O-]	89.5
chloro	CC(CCl)C[N+](=O)[O-]	[CH3] + O=[N+]([O-])C[CH]CCl	89.5
carbamoyl	CC(CC(N)=O)C[N+](=O)[O-]	[CH3] + NC(=O)C[CH]C[N+](=O)[O-]	89.8
methoxy	COCC(C)C[N+](=O)[O-]	COC[CH]C[N+](=O)[O-] + [CH3]	89.8
ethynyl	C#CCC(C)C[N+](=O)[O-]	C#CC[CH]C[N+](=O)[O-] + [CH3]	89.9
carboxy	CC(CC(=O)O)C[N+](=O)[O-]	[CH3] + O=C(O)C[CH]C[N+](=O)[O-]	90.0
hydroxy	CC(CO)C[N+](=O)[O-]	[CH3] + O=[N+]([O-])C[CH]CO	90.2
acetamido	CC(=O)NCC(C)C[N+](=O)[O-]	CC(=O)NC[CH]C[N+](=O)[O-] + [CH3]	90.3
acetoxy	CC(=O)OCC(C)C[N+](=O)[O-]	CC(=O)OC[CH]C[N+](=O)[O-] + [CH3]	90.8